Conformers, calculated (gas phase, atoms numbered as in the SMILES, hydrogens last, machine-learned potential, ±0.4 kJ/mol):

C=CCc1nccc(OC(C)=O)n1

conformer: shape | relative energy (kJ/mol)
1: C1-C2-C3-C4 120°; C2-C3-C4-N5 -112°; C7-C8-O9-C10 -46°; C8-O9-C10-C11 178° | 0.00
2: C1-C2-C3-C4 117°; C2-C3-C4-N5 -108°; C7-C8-O9-C10 48°; C8-O9-C10-C11 -177° | 0.33
3: C1-C2-C3-C4 -119°; C2-C3-C4-N5 -74°; C7-C8-O9-C10 -47°; C8-O9-C10-C11 178° | 0.41
4: C1-C2-C3-C4 -119°; C2-C3-C4-N5 -75°; C7-C8-O9-C10 44°; C8-O9-C10-C11 -179° | 0.43

C=CCc1ncccn1

1: C1-C2-C3-C4 -118°; C2-C3-C4-N5 -74° | 0.00
2: C1-C2-C3-C4 0°; C2-C3-C4-N5 -90° | 2.84